# Tautomeric equilibria (calculated, isolated molecules, 298.15 K, ±3 kJ/mol)

tautomer A: tautomer B; ΔH (A to B) (kJ/mol); ΔG (A to B) (kJ/mol); B at equilibrium (%)
NC1C(Cl)CSC1NC(=O)C1CCCCC1: NC1C(Cl)CSC1NC(O)=C1CCCCC1; 115.4; 116.9; <1
NC1C(Cl)CSC1NC(=O)C1CCCCC1: NC1C(Cl)CSC1N=C(O)C1CCCCC1; 54.2; 54.5; <1